Electron affinities of radicals (computed, isolated molecules, 298.15 K, ±2 kJ/mol)

{"radical": "[O]C(=O)Cc1n[nH]c(B(O)O)n1", "anion": "O=C([O-])Cc1n[nH]c(B(O)O)n1", "electron_affinity_kj_per_mol": 342.2}
{"radical": "O=C(O)[CH]c1n[nH]c(B(O)O)n1", "anion": "O=C(O)[CH-]c1n[nH]c(B(O)O)n1", "electron_affinity_kj_per_mol": 217.6}
{"radical": "O=C(O)CC1=N[N]C(B(O)O)=N1", "anion": "O=C(O)Cc1n[n-]c(B(O)O)n1", "electron_affinity_kj_per_mol": 412.5}
{"radical": "[O]B(O)c1nc(CC(=O)O)n[nH]1", "anion": "O=C(O)Cc1n[nH]c(B([O-])O)n1", "electron_affinity_kj_per_mol": 413.5}
{"radical": "CON1CC[CH]C1=O", "anion": "CON1CC[CH-]C1=O", "electron_affinity_kj_per_mol": 169.8}
{"radical": "[S]C1COO1", "anion": "[S-]C1COO1", "electron_affinity_kj_per_mol": 266.6}
{"radical": "[C]#CCC1C(=O)NC1C(C)=O", "anion": "[C-]#CCC1C(=O)NC1C(C)=O", "electron_affinity_kj_per_mol": 343.1}
{"radical": "C#CC[C]1C(=O)NC1C(C)=O", "anion": "C#CC[C-]1C(=O)NC1C(C)=O", "electron_affinity_kj_per_mol": 214.3}
{"radical": "C#CCC1C(=O)[N]C1C(C)=O", "anion": "C#CCC1C(=O)[N-]C1C(C)=O", "electron_affinity_kj_per_mol": 318.1}
{"radical": "C#CCC1[C](C(C)=O)NC1=O", "anion": "C#CCC1C(=O)N[C-]1C(C)=O", "electron_affinity_kj_per_mol": 179.9}
{"radical": "C#CCC1C(=O)NC1C([CH2])=O", "anion": "C#CCC1C(=O)NC1C([CH2-])=O", "electron_affinity_kj_per_mol": 238.1}
{"radical": "[C]#Cc1ccc2nc(S(C)(=O)=O)[nH]c2c1", "anion": "[C-]#Cc1ccc2nc(S(C)(=O)=O)[nH]c2c1", "electron_affinity_kj_per_mol": 335.9}
{"radical": "C#Cc1ccc2nc(S([CH2])(=O)=O)[nH]c2c1", "anion": "C#Cc1ccc2nc(S([CH2-])(=O)=O)[nH]c2c1", "electron_affinity_kj_per_mol": 281.4}
{"radical": "C#Cc1ccc2c(c1)[N]C(S(C)(=O)=O)=N2", "anion": "C#Cc1ccc2nc(S(C)(=O)=O)[n-]c2c1", "electron_affinity_kj_per_mol": 388.0}